# Conformers (computed, gas phase, atoms numbered as in the SMILES, hydrogens last, ±0.4 kJ/mol)

## COCCC1NCCCN1

{"conformer": "1", "shape": "C1-O2-C3-C4 178°; O2-C3-C4-C5 54°; C3-C4-C5-N6 -84°; C4 on C5 equatorial; hydrogen bond N6-H···O2 2.23 Å", "relative_energy_kj_per_mol": 0.00}
{"conformer": "2", "shape": "C1-O2-C3-C4 -177°; O2-C3-C4-C5 64°; C3-C4-C5-N6 62°; C4 on C5 equatorial", "relative_energy_kj_per_mol": 1.44}
{"conformer": "3", "shape": "C1-O2-C3-C4 -180°; O2-C3-C4-C5 -174°; C3-C4-C5-N6 -59°; C4 on C5 equatorial", "relative_energy_kj_per_mol": 3.21}
{"conformer": "4", "shape": "C1-O2-C3-C4 -69°; O2-C3-C4-C5 -64°; C3-C4-C5-N6 66°; C4 on C5 equatorial; hydrogen bond N6-H···O2 2.17 Å", "relative_energy_kj_per_mol": 3.58}
{"conformer": "5", "shape": "C1-O2-C3-C4 -77°; O2-C3-C4-C5 -171°; C3-C4-C5-N6 -63°; C4 on C5 equatorial", "relative_energy_kj_per_mol": 6.39}

## C[C@@H](CCl)Cc1nnsn1

{"conformer": "1", "shape": "C1-C2-C3-Cl4 65°; C1-C2-C5-C6 63°; C2-C5-C6-N7 67°", "relative_energy_kj_per_mol": 0.00}
{"conformer": "2", "shape": "C1-C2-C3-Cl4 -174°; C1-C2-C5-C6 63°; C2-C5-C6-N7 69°", "relative_energy_kj_per_mol": 0.40}
{"conformer": "3", "shape": "C1-C2-C3-Cl4 -171°; C1-C2-C5-C6 -53°; C2-C5-C6-N7 101°", "relative_energy_kj_per_mol": 0.48}
{"conformer": "4", "shape": "C1-C2-C3-Cl4 -65°; C1-C2-C5-C6 172°; C2-C5-C6-N7 -76°", "relative_energy_kj_per_mol": 1.72}
{"conformer": "5", "shape": "C1-C2-C3-Cl4 -63°; C1-C2-C5-C6 64°; C2-C5-C6-N7 70°", "relative_energy_kj_per_mol": 2.20}

## C[C@@H]1OCC[C@@]2(Sc3snnc3/C=N/O)CON[C@H]12

{"conformer": "1", "shape": "C5-C6-S7-C8 72°; C6-S7-C8-S9 -2°; N11-C12-C13-N14 -179°; C13-N14-O15-H29 180°; C1 on C2 axial; S7 on C6 axial; C16 on C6 equatorial; N18 on C19 equatorial", "relative_energy_kj_per_mol": 0.00}
{"conformer": "2", "shape": "C5-C6-S7-C8 99°; C6-S7-C8-S9 -85°; N11-C12-C13-N14 175°; C13-N14-O15-H29 174°; C1 on C2 axial; S7 on C6 axial; C16 on C6 equatorial; N18 on C19 equatorial", "relative_energy_kj_per_mol": 5.99}
{"conformer": "3", "shape": "C5-C6-S7-C8 81°; C6-S7-C8-S9 -86°; N11-C12-C13-N14 -7°; C13-N14-O15-H29 -179°; C1 on C2 axial; S7 on C6 axial; C16 on C6 equatorial; N18 on C19 equatorial", "relative_energy_kj_per_mol": 7.43}
{"conformer": "4", "shape": "C5-C6-S7-C8 -1°; C6-S7-C8-S9 -105°; N11-C12-C13-N14 162°; C13-N14-O15-H29 -180°", "relative_energy_kj_per_mol": 12.43}

## C[C@@H]1OCC[C@@]2(Sc3snnc3/C=N\O)CON[C@@H]12

{"conformer": "1", "shape": "C5-C6-S7-C8 -67°; C6-S7-C8-S9 88°; N11-C12-C13-N14 126°; C13-N14-O15-H29 -178°; C1 on C2 equatorial; S7 on C6 equatorial; C16 on C6 axial; N18 on C19 equatorial", "relative_energy_kj_per_mol": 0.00}
{"conformer": "2", "shape": "C5-C6-S7-C8 76°; C6-S7-C8-S9 -79°; N11-C12-C13-N14 -29°; C13-N14-O15-H29 -179°; C1 on C2 equatorial; S7 on C6 equatorial; C16 on C6 axial; N18 on C19 equatorial", "relative_energy_kj_per_mol": 7.74}
{"conformer": "3", "shape": "C5-C6-S7-C8 -170°; C6-S7-C8-S9 94°; N11-C12-C13-N14 -2°; C13-N14-O15-H29 1°; C1 on C2 equatorial; S7 on C6 equatorial; C16 on C6 axial; N18 on C19 equatorial; hydrogen bond O15-H···N11 1.83 Å", "relative_energy_kj_per_mol": 10.93}
{"conformer": "4", "shape": "C5-C6-S7-C8 -174°; C6-S7-C8-S9 102°; N11-C12-C13-N14 124°; C13-N14-O15-H29 -178°; C1 on C2 equatorial; S7 on C6 equatorial; C16 on C6 axial; N18 on C19 equatorial", "relative_energy_kj_per_mol": 12.32}
{"conformer": "5", "shape": "C5-C6-S7-C8 55°; C6-S7-C8-S9 49°; N11-C12-C13-N14 132°; C13-N14-O15-H29 -179°; C1 on C2 axial; S7 on C6 axial; C16 on C6 equatorial; N18 on C19 axial", "relative_energy_kj_per_mol": 12.50}

## C(=N/[C@@]12CCCN[C@H]1CSCC2)/c1nnn[nH]1

{"conformer": "1", "shape": "C1-N2-C3-C4 42°; N2-C1-C13-N14 69°; N2 on C3 axial; C12 on C3 equatorial; C9 on C8 equatorial; N2 on C3 axial; C4 on C3 equatorial; N7 on C8 equatorial", "relative_energy_kj_per_mol": 0.00}
{"conformer": "2", "shape": "C1-N2-C3-C4 56°; N2-C1-C13-N14 12°; N2 on C3 axial; C12 on C3 equatorial; C9 on C8 equatorial; N2 on C3 axial; C4 on C3 equatorial; N7 on C8 equatorial", "relative_energy_kj_per_mol": 0.25}
{"conformer": "3", "shape": "C1-N2-C3-C4 67°; N2-C1-C13-N14 173°; N2 on C3 axial; C12 on C3 equatorial; C9 on C8 equatorial; N2 on C3 axial; C4 on C3 equatorial; N7 on C8 equatorial", "relative_energy_kj_per_mol": 0.94}
{"conformer": "4", "shape": "C1-N2-C3-C4 -41°; N2-C1-C13-N14 152°; hydrogen bond N17-H···N7 1.71 Å", "relative_energy_kj_per_mol": 2.97}
{"conformer": "5", "shape": "C1-N2-C3-C4 60°; N2-C1-C13-N14 -178°; N2 on C3 axial; C12 on C3 equatorial; C9 on C8 equatorial; N2 on C3 axial; C4 on C3 equatorial; N7 on C8 equatorial", "relative_energy_kj_per_mol": 9.90}

## C=Cn1cncc1C(C)=O

{"conformer": "1", "shape": "C1-C2-N3-C4 1°; C6-C7-C8-C9 0°", "relative_energy_kj_per_mol": 0.00}
{"conformer": "2", "shape": "C1-C2-N3-C4 178°; C6-C7-C8-C9 1°", "relative_energy_kj_per_mol": 13.20}
{"conformer": "3", "shape": "C1-C2-N3-C4 -43°; C6-C7-C8-C9 168°", "relative_energy_kj_per_mol": 21.33}
{"conformer": "4", "shape": "C1-C2-N3-C4 145°; C6-C7-C8-C9 132°", "relative_energy_kj_per_mol": 27.35}